Calculated proton affinities (isolated molecules, 298.15 K, from a machine-learned potential, ±0.6 kcal/mol):

C=C(C)c1ccnc(CF)n1

ion formed: atom, proton affinity (kcal/mol)
C=C(C)c1cc[nH+]c(CF)n1: N, 223.9
C=C(C)c1ccnc(CF)[nH+]1: N, 222.5

C=C(C)c1nccc(-c2ccncc2)n1

C=C(C)c1nccc(-c2cc[nH+]cc2)n1: N, 225.3
C=C(C)c1nc(-c2ccncc2)cc[nH+]1: N, 221.4
C=C(C)c1nccc(-c2ccncc2)[nH+]1: N, 220.5